# Bond lengths and angles (computed, isolated molecules, atoms numbered as in the SMILES, hydrogens last)

## CC(C)[C@@H]1C=CCC[C@@H]1CCO

| bond | length (Å) |
| --- | --- |
| C1-C2 | 1.527 |
| C2-C3 | 1.526 |
| C2-C4 | 1.540 |
| C4-C5 | 1.510 |
| C5=C6 | 1.336 |
| C6-C7 | 1.499 |
| C7-C8 | 1.524 |
| C8-C9 | 1.532 |
| C9-C10 | 1.530 |
| C10-C11 | 1.513 |
| C11-O12 | 1.423 |
| C9-C4 | 1.540 |

| angle | value (degrees) |
| --- | --- |
| C1-C2-C3 | 108.6 |
| C1-C2-C4 | 111.3 |
| C3-C2-C4 | 111.4 |
| C2-C4-C5 | 112.2 |
| C2-C4-C9 | 114.5 |
| C5-C4-C9 | 109.9 |
| C4-C5-C6 | 124.1 |
| C5-C6-C7 | 123.3 |
| C6-C7-C8 | 111.0 |
| C7-C8-C9 | 111.4 |
| C8-C9-C10 | 112.3 |
| C8-C9-C4 | 108.1 |
| C10-C9-C4 | 112.4 |
| C9-C10-C11 | 113.2 |

## CC(C)[C@@H]1C=CCC[C@H]1Cc1ccccc1

| bond | length (Å) |
| --- | --- |
| C1-C2 | 1.527 |
| C2-C3 | 1.527 |
| C2-C4 | 1.544 |
| C4-C5 | 1.508 |
| C5=C6 | 1.336 |
| C6-C7 | 1.499 |
| C7-C8 | 1.525 |
| C8-C9 | 1.529 |
| C9-C10 | 1.538 |
| C10-C11 | 1.504 |
| C11:C12 | 1.396 |
| C12:C13 | 1.389 |
| C13:C14 | 1.392 |
| C14:C15 | 1.389 |
| C15:C16 | 1.392 |
| C9-C4 | 1.536 |
| C16:C11 | 1.394 |

| angle | value (degrees) |
| --- | --- |
| C1-C2-C3 | 109.0 |
| C1-C2-C4 | 111.8 |
| C3-C2-C4 | 111.0 |
| C2-C4-C5 | 111.8 |
| C2-C4-C9 | 113.7 |
| C5-C4-C9 | 110.0 |
| C4-C5-C6 | 124.3 |
| C5-C6-C7 | 123.5 |
| C6-C7-C8 | 111.6 |
| C7-C8-C9 | 111.7 |
| C8-C9-C10 | 111.0 |
| C8-C9-C4 | 110.3 |
| C10-C9-C4 | 111.5 |
| C9-C10-C11 | 112.7 |